## Reaction energies, computed (gas phase, 298.15 K, machine-learned potential, ±3 kJ/mol)

reaction: type | heat of reaction (kJ/mol)
CSCC=NCCN + OO (hydrogen peroxide) → CS(=O)CC=NCCN + O (water): oxidation of the sulfur atom with hydrogen peroxide | -217.7
CSCC=NCCN + ClCl (chlorine) → CSC(Cl)C=NCCN + Cl (hydrogen chloride): chlorination of a saturated carbon | -115.3
CSCC=NCCO + C (methane) → C=NCCO + CCSC: exchange of groups with methane | 39.0
CSCC=NCCO + OO (hydrogen peroxide) → CS(=O)CC=NCCO + O (water): oxidation of the sulfur atom with hydrogen peroxide | -213.2
CSCC=NCCc1ccccc1 + ClCl (chlorine) → ClCSCC=NCCc1ccccc1 + Cl (hydrogen chloride): chlorination of a saturated carbon | -119.7
CSCC=NCCc1ccccc1 + ClCl (chlorine) → CSCC=NCC(Cl)c1ccccc1 + Cl (hydrogen chloride): chlorination of a saturated carbon | -124.6